Computed reaction enthalpies from bond strengths (gas phase, 298.15 K, bond dissociation enthalpies in kcal/mol, ±0.6 kcal/mol)

C=Cc1cnc2ncncc2c1C(C)C + methane (C) -> Cc1cnc2ncncc2c1C(C)C + ethylene (C=C)
Broken: C-C in C=Cc1cnc2ncncc2c1C(C)C 112.0, C-H in methane (C) 104.7
Formed: C-C in Cc1cnc2ncncc2c1C(C)C 100.5, C-H in ethylene (C=C) 110.5
ΔH = 216.7 - 211.0 = 5.7 kcal/mol